Conformers of O=C1[C@@H](O)CC[C@H]1c1ccncc1, calculated (gas phase, atoms numbered as in the SMILES, hydrogens last, ±0.1 kcal/mol)

conformer: shape, ΔE (kcal/mol)
1: C2-C3-O4-H15 -23°; C6-C7-C8-C9 -169°; hydrogen bond O4-H···O1 2.24 Å, 0.00
2: C2-C3-O4-H15 -26°; C6-C7-C8-C9 -88°; hydrogen bond O4-H···O1 2.25 Å, 0.44
3: C2-C3-O4-H15 -57°; C6-C7-C8-C9 -114°, 0.76
4: C2-C3-O4-H15 80°; C6-C7-C8-C9 -92°, 4.74